**Conformers of CS(=O)(=O)CCOc1ccccc1 (computed, gas phase, atoms numbered as in the SMILES, hydrogens last, ±0.1 kcal/mol)**

| conformer | shape | relative energy (kcal/mol) |
| --- | --- | --- |
| 1 | C1-S2-C5-C6 -73°; S2-C5-C6-O7 76°; C5-C6-O7-C8 179°; C6-O7-C8-C9 -176° | 0.00 |
| 2 | C1-S2-C5-C6 73°; S2-C5-C6-O7 -70°; C5-C6-O7-C8 -73°; C6-O7-C8-C9 -8° | 0.72 |
| 3 | C1-S2-C5-C6 -180°; S2-C5-C6-O7 180°; C5-C6-O7-C8 180°; C6-O7-C8-C9 0° | 1.68 |
| 4 | C1-S2-C5-C6 -179°; S2-C5-C6-O7 165°; C5-C6-O7-C8 -75°; C6-O7-C8-C9 174° | 1.75 |
| 5 | C1-S2-C5-C6 75°; S2-C5-C6-O7 -177°; C5-C6-O7-C8 180°; C6-O7-C8-C9 -178° | 1.96 |